Conformers of CC(=O)[C@H]1N[C@@H]1Cl (computed, gas phase, atoms numbered as in the SMILES, hydrogens last, ±0.4 kJ/mol)

conformer: shape; energy above the lowest (kJ/mol)
1: C1-C2-C4-N5 164°; 0.0
2: C1-C2-C4-N5 -22°; 11.0
3: C1-C2-C4-N5 57°; 22.3